# Enthalpies of isomers, computed (isolated molecules, 298.15 K)

## C10H8O4 (±0.6 kcal/mol)

isomer	relative enthalpy (kcal/mol)
CC(=O)c1ccccc1C(=O)C(=O)O	0.0
CC(=O)Oc1cc2ccc(O)cc2o1	9.8
COC(=O)C(=O)c1cccc(C=O)c1	16.6

## C8H12N2O (±0.2 kcal/mol)

isomer	relative enthalpy (kcal/mol)
CC(C)[C@@H]1NC(=O)[C@H]1CC#N	0.0
CC(C)[C@@H]1NC(=O)[C@@H]1CC#N	2.3

## C10H12ClOP (±0.6 kcal/mol)

isomer	relative enthalpy (kcal/mol)
CP(C)C(=O)Cc1ccc(Cl)cc1	0.0
CC(=O)CC[P@@H]c1ccc(Cl)cc1	2.3
CP(C)[C@@H]1O[C@H]1c1ccc(Cl)cc1	22.8

## C10H13NO2S (±0.2 kcal/mol)

isomer	relative enthalpy (kcal/mol)
C[S@@](=O)/C=C/OCc1ccc(N)cc1	0.0
C[S@@](=O)/C=C\OCc1ccc(N)cc1	2.7

## C7H9FO2S (±0.2 kcal/mol)

isomer	relative enthalpy (kcal/mol)
C=C[C@@H](CF)S/C=C/C(=O)O	0.0
C=C[C@@H](CF)S/C=C\C(=O)O	0.0

## C8H11NO3 (±0.5 kcal/mol)

isomer	relative enthalpy (kcal/mol)
O=C(O)N1C[C@@H](C2CC2)CC1=O	0.0
CC(=O)CC(=O)O[C@@H](C)CC#N	9.0
C=CCC[C@@](O)(C#N)CC(=O)O	19.3
C=C[C@@H](N/C=C\C(C)=O)C(=O)O	22.5
C#CC/N=C(\CCC(=O)O)OC	54.2

## C7H11NO4 (±0.2 kcal/mol)

isomer	relative enthalpy (kcal/mol)
C/N=C(/CCC(=O)O)OC(C)=O	0.0
C/N=C(\CCC(=O)O)OC(C)=O	3.1

## C20H31N2OP (±0.3 kcal/mol)

isomer	relative enthalpy (kcal/mol)
CCOC[P@@](C)c1c[nH]c([C@H](Cc2ccccc2)N(C)C(C)C)c1	0.0
CCOC[P@@](C)c1c[nH]c([C@@H](Cc2ccccc2)N(C)C(C)C)c1	0.2